Bond lengths and angles, computed (isolated molecules, atoms numbered as in the SMILES, hydrogens last)

C#C[C@H](CN)NC(=O)c1ccccc1:

bond: length (Å)
- C1#C2: 1.205
- C2-C3: 1.471
- C3-C4: 1.529
- C4-N5: 1.460
- C3-N6: 1.446
- N6-C7: 1.360
- C7=O8: 1.221
- C7-C9: 1.496
- C9:C10: 1.394
- C10:C11: 1.388
- C11:C12: 1.392
- C12:C13: 1.390
- C13:C14: 1.390
- C14:C9: 1.394

angle: value (degrees)
- C1-C2-C3: 177.5
- C2-C3-C4: 110.1
- C2-C3-N6: 111.2
- C4-C3-N6: 109.5
- C3-C4-N5: 108.9
- C3-N6-C7: 121.3
- N6-C7-O8: 122.9
- N6-C7-C9: 115.4
- O8-C7-C9: 121.7
- C7-C9-C10: 117.5
- C7-C9-C14: 122.9
- C10-C9-C14: 119.6
- C9-C10-C11: 120.2
- C10-C11-C12: 120.1

C#C[C@H](Cl)NC(=O)c1ccccc1:

bond: length (Å)
- C1#C2: 1.203
- C2-C3: 1.455
- C3-Cl4: 1.820
- C3-N5: 1.420
- N5-C6: 1.377
- C6=O7: 1.215
- C6-C8: 1.492
- C8:C9: 1.394
- C9:C10: 1.388
- C10:C11: 1.392
- C11:C12: 1.390
- C12:C13: 1.390
- C13:C8: 1.395

angle: value (degrees)
- C1-C2-C3: 179.4
- C2-C3-Cl4: 108.6
- C2-C3-N5: 111.7
- Cl4-C3-N5: 111.6
- C3-N5-C6: 119.3
- N5-C6-O7: 121.5
- N5-C6-C8: 116.0
- O7-C6-C8: 122.5
- C6-C8-C9: 117.1
- C6-C8-C13: 123.2
- C9-C8-C13: 119.7
- C8-C9-C10: 120.1
- C9-C10-C11: 120.0
- C10-C11-C12: 120.0

C#C[C@H](NC(=O)c1ccccc1)C(C)C:

bond: length (Å)
- C1#C2: 1.205
- C2-C3: 1.465
- C3-N4: 1.456
- N4-C5: 1.359
- C5=O6: 1.221
- C5-C7: 1.496
- C7:C8: 1.395
- C8:C9: 1.390
- C9:C10: 1.390
- C10:C11: 1.392
- C11:C12: 1.388
- C3-C13: 1.540
- C13-C14: 1.522
- C13-C15: 1.521
- C12:C7: 1.394

angle: value (degrees)
- C1-C2-C3: 178.8
- C2-C3-N4: 108.8
- C2-C3-C13: 112.5
- N4-C3-C13: 111.8
- C3-N4-C5: 120.2
- N4-C5-O6: 122.0
- N4-C5-C7: 116.0
- O6-C5-C7: 122.0
- C5-C7-C8: 123.0
- C5-C7-C12: 117.4
- C8-C7-C12: 119.6
- C7-C8-C9: 120.1
- C8-C9-C10: 120.0
- C9-C10-C11: 119.9

C#C[C@H](NC(=O)c1ccccc1)N(C)C:

bond: length (Å)
- C1#C2: 1.204
- C2-C3: 1.468
- C3-N4: 1.464
- N4-C5: 1.364
- C5=O6: 1.219
- C5-C7: 1.496
- C7:C8: 1.395
- C8:C9: 1.390
- C9:C10: 1.390
- C10:C11: 1.392
- C11:C12: 1.388
- C3-N13: 1.448
- N13-C14: 1.452
- N13-C15: 1.455
- C12:C7: 1.394

angle: value (degrees)
- C1-C2-C3: 178.3
- C2-C3-N4: 108.5
- C2-C3-N13: 110.8
- N4-C3-N13: 114.9
- C3-N4-C5: 121.3
- N4-C5-O6: 122.5
- N4-C5-C7: 115.7
- O6-C5-C7: 121.8
- C5-C7-C8: 122.9
- C5-C7-C12: 117.5
- C8-C7-C12: 119.6
- C7-C8-C9: 120.1
- C8-C9-C10: 120.0
- C9-C10-C11: 120.0

C#C[C@H](NC(=O)c1ccccc1)OC:

bond: length (Å)
- C1#C2: 1.204
- C2-C3: 1.466
- C3-N4: 1.443
- N4-C5: 1.365
- C5=O6: 1.219
- C5-C7: 1.495
- C7:C8: 1.395
- C8:C9: 1.390
- C9:C10: 1.390
- C10:C11: 1.392
- C11:C12: 1.388
- C3-O13: 1.404
- O13-C14: 1.420
- C12:C7: 1.394

angle: value (degrees)
- C1-C2-C3: 178.5
- C2-C3-N4: 109.7
- C2-C3-O13: 107.3
- N4-C3-O13: 112.9
- C3-N4-C5: 122.2
- N4-C5-O6: 122.5
- N4-C5-C7: 115.6
- O6-C5-C7: 121.9
- C5-C7-C8: 123.0
- C5-C7-C12: 117.3
- C8-C7-C12: 119.7
- C7-C8-C9: 120.1
- C8-C9-C10: 120.0
- C9-C10-C11: 120.0

C#C[C@H](NC(=O)c1ccccc1)[N+](=O)[O-]:

bond: length (Å)
- C1#C2: 1.202
- C2-C3: 1.455
- C3-N4: 1.412
- N4-C5: 1.382
- C5=O6: 1.214
- C5-C7: 1.488
- C7:C8: 1.394
- C8:C9: 1.387
- C9:C10: 1.392
- C10:C11: 1.390
- C11:C12: 1.390
- C3-N13: 1.555
- N13=O14: 1.214
- N13-O15: 1.215
- C12:C7: 1.395

angle: value (degrees)
- C1-C2-C3: 178.6
- C2-C3-N4: 112.1
- C2-C3-N13: 107.1
- N4-C3-N13: 111.3
- C3-N4-C5: 117.5
- N4-C5-O6: 120.7
- N4-C5-C7: 116.0
- O6-C5-C7: 123.2
- C5-C7-C8: 117.3
- C5-C7-C12: 122.7
- C8-C7-C12: 119.9
- C7-C8-C9: 120.0
- C8-C9-C10: 120.0
- C9-C10-C11: 120.1